Calculated reaction enthalpies from bond strengths (isolated molecules, 298.15 K, bond dissociation enthalpies in kJ/mol, machine-learned potential, ±2 kJ/mol)

NC(C=O)C(=O)NCS + N → NC(N)C=O + O=CNCS: ΔH 62.6 kJ/mol
  broken: C-C in NC(C=O)C(=O)NCS 280.6, N-H in N 448.6
  formed: C-N in NC(N)C=O 269.1, C-H in O=CNCS 397.5

NC(CCO)C(=O)NCOc1ccccc1 + [H][H] → c1ccccc1 + NC(CCO)C(=O)NCO: ΔH -58.4 kJ/mol
  broken: C-O in NC(CCO)C(=O)NCOc1ccccc1 426.1, H-H in [H][H] 435.4
  formed: C-H in c1ccccc1 471.0, O-H in NC(CCO)C(=O)NCO 448.9

NC(CCl)C(=O)NCC(=O)O + OO → NC(C(=O)NCC(=O)O)C(O)Cl + O: ΔH -279.8 kJ/mol
  broken: C-H in NC(CCl)C(=O)NCC(=O)O 412.5, O-O in OO 209.5
  formed: C-O in NC(C(=O)NCC(=O)O)C(O)Cl 405.4, H-O in O 496.4

NC(CO)C(=O)NCCl + Br → NBr + O=C(CCO)NCCl: ΔH 98.9 kJ/mol
  broken: N-C in NC(CO)C(=O)NCCl 354.0, Br-H in Br 364.7
  formed: N-Br in NBr 217.8, C-H in O=C(CCO)NCCl 402.0

NC(CO)C(=O)NCF + O → NC(CO)C(=O)NCO + F: ΔH -3.9 kJ/mol
  broken: C-F in NC(CO)C(=O)NCF 454.3, O-H in O 496.4
  formed: C-O in NC(CO)C(=O)NCO 384.3, F-H in F 570.3

NC(Cc1ccccc1)C(=O)NCCl + OO → O=C(O)NCCl + NC(O)Cc1ccccc1: ΔH -291.7 kJ/mol
  broken: C-C in NC(Cc1ccccc1)C(=O)NCCl 358.7, O-O in OO 209.5
  formed: C-O in O=C(O)NCCl 462.8, C-O in NC(O)Cc1ccccc1 397.1